Enthalpies of isomers, calculated (gas phase, 298.15 K)

C5H9NO3 (±0.008 eV)

isomer           ΔH relative to the lowest isomer listed (eV)
COC/C=N/CC(=O)O  0.000
COC/C=N\CC(=O)O  0.080

C7H10N4O (±0.02 eV)

isomer                       ΔH relative to the lowest isomer listed (eV)
CC(=O)Nc1cccnc1NN            0.000
CC(C)(C)Nc1nc(C#N)no1        0.857
O/N=C/[C@@H]1CCCc2[nH]nnc21  1.996
CNCC(=O)[C@@H]1Cc2n[nH]nc21  2.926
CC(C)(C)C#CNc1nnno1          3.447

C15H22O2 (±0.03 eV)

isomer                               ΔH relative to the lowest isomer listed (eV)
Cc1ccc([C@@H](O)CC(=O)CC(C)(C)C)cc1  0.000
COc1ccc([C@H]2CC[C@H](CCO)CC2)cc1    0.604